Tautomeric equilibria (calculated, isolated molecules, 298.15 K, machine-learned potential, ±0.4 kcal/mol):

tautomer A: tautomer B | ΔH (A to B) (kcal/mol) | ΔG (A to B) (kcal/mol)
CC(=O)Oc1cc(Cl)on1: C=C(O)Oc1cc(Cl)on1 | 23.0 | 23.9
O=C(CF)OCBr: OC(=CF)OCBr | 23.8 | 24.0